## Heats of reaction, calculated (gas phase, 298.15 K, from a machine-learned potential, ±3 kJ/mol)

| reaction | heat of reaction (kJ/mol) |
| --- | --- |
| FC1CN(S)CCO1 + chlorine (ClCl) = FC1CN(S)CC(Cl)O1 + hydrogen chloride (Cl) | -123.2 |
| FC1CN(S)CCO1 + chlorine (ClCl) = FC1OCCN(S)C1Cl + hydrogen chloride (Cl) | -137.1 |